Enthalpies of homolysis, computed (gas phase, 298.15 K, machine-learned potential, ±0.02 eV):

CCNC(=O)C(C)CC:

| bond | radicals formed | enthalpy of homolysis (eV) |
| --- | --- | --- |
| C-C | [CH3] + [CH2]NC(=O)C(C)CC | 3.630 |
| C-N | [CH2]C + CCC(C)C([NH])=O | 4.166 |
| C-N | CC[NH] + CCC(C)[C]=O | 4.213 |
| C-C | CCN[C]=O + C[CH]CC | 3.764 |
| C-C | CC[CH]C(=O)NCC + [CH3] | 3.648 |
| C-C | C[CH]C(=O)NCC + [CH2]C | 3.582 |
| C-C | [CH2]C(C)C(=O)NCC + [CH3] | 3.940 |
| C-H | [CH2]CNC(=O)C(C)CC + [H] | 4.433 |
| C-H | C[CH]NC(=O)C(C)CC + [H] | 4.036 |
| N-H | CC[N]C(=O)C(C)CC + [H] | 4.687 |
| C-H | CCNC(=O)[C](C)CC + [H] | 4.027 |
| C-H | [CH2]C(CC)C(=O)NCC + [H] | 4.429 |
| C-H | C[CH]C(C)C(=O)NCC + [H] | 4.298 |
| C-H | [CH2]CC(C)C(=O)NCC + [H] | 4.407 |

CCNC(=O)C(O)CF:

| bond | radicals formed | enthalpy of homolysis (eV) |
| --- | --- | --- |
| C-C | [CH3] + [CH2]NC(=O)C(O)CF | 3.653 |
| C-N | [CH2]C + [NH]C(=O)C(O)CF | 4.325 |
| C-N | CC[NH] + O=[C]C(O)CF | 4.415 |
| C-C | CCN[C]=O + O[CH]CF | 3.743 |
| C-O | CCNC(=O)[CH]CF + [OH] | 4.081 |
| C-C | CCNC(=O)[CH]O + [CH2]F | 3.449 |
| C-F | [CH2]C(O)C(=O)NCC + [F] | 4.963 |
| C-H | [CH2]CNC(=O)C(O)CF + [H] | 4.452 |
| C-H | C[CH]NC(=O)C(O)CF + [H] | 4.046 |
| N-H | CC[N]C(=O)C(O)CF + [H] | 4.786 |
| C-H | CCNC(=O)[C](O)CF + [H] | 3.745 |
| O-H | CCNC(=O)C([O])CF + [H] | 4.706 |
| C-H | CCNC(=O)C(O)[CH]F + [H] | 4.393 |

CNC(=O)CCC1CC1:

| bond | radicals formed | enthalpy of homolysis (eV) |
| --- | --- | --- |
| C-N | [CH3] + [NH]C(=O)CCC1CC1 | 4.112 |
| C-N | C[NH] + O=[C]CCC1CC1 | 4.193 |
| C-C | CN[C]=O + [CH2]CC1CC1 | 3.834 |
| C-C | [CH2]C(=O)NC + [CH2]C1CC1 | 3.643 |
| C-C | [CH2]CC(=O)NC + [CH]1CC1 | 4.294 |
| C-H | [CH2]NC(=O)CCC1CC1 + [H] | 4.062 |
| N-H | C[N]C(=O)CCC1CC1 + [H] | 4.662 |
| C-H | CNC(=O)[CH]CC1CC1 + [H] | 4.104 |
| C-H | CNC(=O)C[CH]C1CC1 + [H] | 4.297 |
| C-H | CNC(=O)CC[C]1CC1 + [H] | 4.591 |
| C-H | CNC(=O)CCC1[CH]C1 + [H] | 4.718 |

C#CC(C)C(=O)O:

| bond | radicals formed | enthalpy of homolysis (eV) |
| --- | --- | --- |
| C-C | [C]#C + C[CH]C(=O)O | 4.961 |
| C-C | C#C[CH]C(=O)O + [CH3] | 3.241 |
| C-C | C#C[CH]C + O=[C]O | 3.373 |
| C-O | C#CC(C)[C]=O + [OH] | 4.729 |
| C-H | [C]#CC(C)C(=O)O + [H] | 5.796 |
| C-H | C#C[C](C)C(=O)O + [H] | 3.563 |
| C-H | C#CC([CH2])C(=O)O + [H] | 4.494 |
| O-H | C#CC(C)C([O])=O + [H] | 4.752 |

C=C(C)C(C)C(=O)O:

| bond | radicals formed | enthalpy of homolysis (eV) |
| --- | --- | --- |
| C-C | C=[C]C(C)C(=O)O + [CH3] | 4.339 |
| C-C | C=[C]C + C[CH]C(=O)O | 3.891 |
| C-C | C=C(C)[CH]C(=O)O + [CH3] | 3.118 |
| C-C | C=C(C)[CH]C + O=[C]O | 3.370 |
| C-O | C=C(C)C(C)[C]=O + [OH] | 4.708 |
| C-H | [CH]=C(C)C(C)C(=O)O + [H] | 4.863 |
| C-H | [CH2]C(=C)C(C)C(=O)O + [H] | 3.830 |
| C-H | C=C(C)[C](C)C(=O)O + [H] | 3.608 |
| C-H | [CH2]C(C(=C)C)C(=O)O + [H] | 4.427 |
| O-H | C=C(C)C(C)C([O])=O + [H] | 4.726 |

CC#CC(CN)C(=O)O:

| bond | radicals formed | enthalpy of homolysis (eV) |
| --- | --- | --- |
| C-C | [CH3] + [C]#CC(CN)C(=O)O | 5.414 |
| C-C | [C]#CC + NC[CH]C(=O)O | 5.055 |
| C-C | CC#C[CH]C(=O)O + [CH2]N | 2.930 |
| C-N | [CH2]C(C#CC)C(=O)O + [NH2] | 3.871 |
| C-C | CC#C[CH]CN + O=[C]O | 3.471 |
| C-O | CC#CC([C]=O)CN + [OH] | 4.734 |
| C-H | [CH2]C#CC(CN)C(=O)O + [H] | 3.914 |
| C-H | CC#C[C](CN)C(=O)O + [H] | 3.573 |
| C-H | CC#CC([CH]N)C(=O)O + [H] | 4.062 |
| N-H | CC#CC(C[NH])C(=O)O + [H] | 4.381 |
| O-H | CC#CC(CN)C([O])=O + [H] | 4.737 |

CC(=O)C(C)C(=O)O:

| bond | radicals formed | enthalpy of homolysis (eV) |
| --- | --- | --- |
| C-C | [CH3] + CC([C]=O)C(=O)O | 3.698 |
| C-C | C[C]=O + C[CH]C(=O)O | 3.192 |
| C-C | CC(=O)[CH]C(=O)O + [CH3] | 3.463 |
| C-C | C[CH]C(C)=O + O=[C]O | 3.509 |
| C-O | CC(=O)C(C)[C]=O + [OH] | 4.684 |
| C-H | [CH2]C(=O)C(C)C(=O)O + [H] | 4.164 |
| C-H | C[C](C(C)=O)C(=O)O + [H] | 3.806 |
| C-H | [CH2]C(C(C)=O)C(=O)O + [H] | 4.400 |
| O-H | CC(=O)C(C)C([O])=O + [H] | 4.746 |

CC(=O)CC(C)C(=O)O:

| bond | radicals formed | enthalpy of homolysis (eV) |
| --- | --- | --- |
| C-C | [CH3] + CC(C[C]=O)C(=O)O | 3.723 |
| C-C | C[C]=O + [CH2]C(C)C(=O)O | 3.703 |
| C-C | [CH2]C(C)=O + C[CH]C(=O)O | 3.370 |
| C-C | CC(=O)C[CH]C(=O)O + [CH3] | 3.661 |
| C-C | C[CH]CC(C)=O + O=[C]O | 4.010 |
| C-O | CC(=O)CC(C)[C]=O + [OH] | 4.771 |
| C-H | [CH2]C(=O)CC(C)C(=O)O + [H] | 4.191 |
| C-H | CC(=O)[CH]C(C)C(=O)O + [H] | 4.024 |
| C-H | C[C](CC(C)=O)C(=O)O + [H] | 3.968 |
| C-H | [CH2]C(CC(C)=O)C(=O)O + [H] | 4.429 |
| O-H | CC(=O)CC(C)C([O])=O + [H] | 4.772 |